## Calculated bond strengths (gas phase, 298.15 K, ±0.02 eV)

### CC(C)c1cocc1C(N)=O

bond,radicals formed,bond dissociation enthalpy (eV)
C-C,methyl radical ([CH3]) + C[CH]c1cocc1C(N)=O,3.386
C-H,C[C](C)c1cocc1C(N)=O + hydrogen atom ([H]),3.908
C-N,CC(C)c1cocc1[C]=O + amino radical ([NH2]),4.201
C-H,[CH2]C(C)c1cocc1C(N)=O + hydrogen atom ([H]),4.457
C-C,CC(C)c1[c]coc1 + N[C]=O,4.665
C-C,isopropyl radical (C[CH]C) + NC(=O)c1[c]coc1,4.677
N-H,CC(C)c1cocc1C([NH])=O + hydrogen atom ([H]),4.759
C-H,CC(C)c1co[c]c1C(N)=O + hydrogen atom ([H]),5.125
C-H,CC(C)c1[c]occ1C(N)=O + hydrogen atom ([H]),5.194

### CC(C)c1cocc1C1CC1

bond,radicals formed,bond dissociation enthalpy (eV)
C-C,methyl radical ([CH3]) + C[CH]c1cocc1C1CC1,3.413
C-H,C[C](C)c1cocc1C1CC1 + hydrogen atom ([H]),3.832
C-H,CC(C)c1cocc1[C]1CC1 + hydrogen atom ([H]),4.257
C-H,[CH2]C(C)c1cocc1C1CC1 + hydrogen atom ([H]),4.419
C-C,isopropyl radical (C[CH]C) + [c]1cocc1C1CC1,4.677
C-H,CC(C)c1cocc1C1[CH]C1 + hydrogen atom ([H]),4.711
C-C,CC(C)c1[c]coc1 + [CH]1CC1,5.158
C-H,CC(C)c1[c]occ1C1CC1 + hydrogen atom ([H]),5.165
C-H,CC(C)c1co[c]c1C1CC1 + hydrogen atom ([H]),5.169

### CC(C)c1cocc1CO

bond,radicals formed,bond dissociation enthalpy (eV)
C-C,methyl radical ([CH3]) + C[CH]c1cocc1CO,3.356
C-O,[CH2]c1cocc1C(C)C + hydroxyl radical ([OH]),3.564
C-H,CC(C)c1cocc1[CH]O + hydrogen atom ([H]),3.748
C-H,C[C](C)c1cocc1CO + hydrogen atom ([H]),3.810
C-H,[CH2]C(C)c1cocc1CO + hydrogen atom ([H]),4.414
O-H,CC(C)c1cocc1C[O] + hydrogen atom ([H]),4.602
C-C,CC(C)c1[c]coc1 + [CH2]O,4.603
C-C,isopropyl radical (C[CH]C) + OCc1[c]coc1,4.717
C-H,CC(C)c1co[c]c1CO + hydrogen atom ([H]),5.170
C-H,CC(C)c1[c]occ1CO + hydrogen atom ([H]),5.175